**Conformers, calculated (isolated molecules, atoms numbered as in the SMILES, hydrogens last, ±0.1 kcal/mol)**

**CC(=O)[C@@]1(O)[C@@H](C(=O)O)O[C@H]2CCCNC[C@@]21S**

conformer,shape,relative energy (kcal/mol)
1,C1-C2-C4-O5 -162°; C2-C4-O5-H22 -17°; C4-C6-C7-O8 -71°; C6-C7-O9-H24 1°; C16-C17-S18-H35 -56°; hydrogen bond O5-H···O3 1.88 Å; hydrogen bond O9-H···O10 1.93 Å,0.00
2,C1-C2-C4-O5 -168°; C2-C4-O5-H22 -9°; C4-C6-C7-O8 -64°; C6-C7-O9-H24 4°; C16-C17-S18-H35 176°; hydrogen bond O5-H···O3 1.84 Å; hydrogen bond O9-H···O10 1.90 Å,0.42
3,C1-C2-C4-O5 -159°; C2-C4-O5-H22 -12°; C4-C6-C7-O8 -34°; C6-C7-O9-H24 177°; C16-C17-S18-H35 -62°; hydrogen bond O5-H···O3 1.94 Å,1.36
4,C1-C2-C4-O5 -160°; C2-C4-O5-H22 -18°; C4-C6-C7-O8 -76°; C6-C7-O9-H24 178°; C16-C17-S18-H35 169°; hydrogen bond O5-H···O3 1.88 Å,1.83
5,C1-C2-C4-O5 -51°; C2-C4-O5-H22 -61°; C4-C6-C7-O8 -50°; C6-C7-O9-H24 -11°; C16-C17-S18-H35 -69°; hydrogen bond O9-H···O10 1.93 Å,2.57

**CC(=O)[C@@]1(O)[C@@H](C(=O)O)O[C@H]2CCCNC[C@]21S**

conformer,shape,relative energy (kcal/mol)
1,C1-C2-C4-O5 -168°; C2-C4-O5-H22 -11°; C4-C6-C7-O8 -85°; C6-C7-O9-H24 -15°; C16-C17-S18-H35 171°; hydrogen bond O5-H···O3 1.85 Å; hydrogen bond O9-H···N15 1.86 Å,0.00
2,C1-C2-C4-O5 21°; C2-C4-O5-H22 -73°; C4-C6-C7-O8 98°; C6-C7-O9-H24 176°; C16-C17-S18-H35 -34°,2.72
3,C1-C2-C4-O5 -174°; C2-C4-O5-H22 -6°; C4-C6-C7-O8 -65°; C6-C7-O9-H24 3°; C16-C17-S18-H35 158°; hydrogen bond O5-H···O3 1.83 Å; hydrogen bond O9-H···O10 1.89 Å,3.00
4,C1-C2-C4-O5 -143°; C2-C4-O5-H22 -22°; C4-C6-C7-O8 131°; C6-C7-O9-H24 -177°; C16-C17-S18-H35 -71°; hydrogen bond O5-H···O3 1.97 Å,3.10
5,C1-C2-C4-O5 -53°; C2-C4-O5-H22 -85°; C4-C6-C7-O8 -46°; C6-C7-O9-H24 -6°; C16-C17-S18-H35 55°; hydrogen bond O9-H···O10 1.93 Å,3.11

**CS(=O)(=O)[C@@H]1C(=O)NC(=O)[C@@H]1c1ccc(N)cc1**

conformer,shape,relative energy (kcal/mol)
1,C1-S2-C5-C6 -60°; C9-C11-C12-C13 147°; C14-C15-N16-H27 28°,0.00
2,C1-S2-C5-C6 -61°; C9-C11-C12-C13 146°; C14-C15-N16-H27 -157°,0.19
3,C1-S2-C5-C6 49°; C9-C11-C12-C13 150°; C14-C15-N16-H27 -157°,0.97
4,C1-S2-C5-C6 -173°; C9-C11-C12-C13 -31°; C14-C15-N16-H27 157°,1.29

**CS(=O)(=O)[C@@H]1C(=O)NC(=O)[C@H]1c1ccc(N)cc1**

conformer,shape,relative energy (kcal/mol)
1,C1-S2-C5-C6 -66°; C9-C11-C12-C13 25°; C14-C15-N16-H27 -156°,0.00
2,C1-S2-C5-C6 42°; C9-C11-C12-C13 -161°; C14-C15-N16-H27 26°,4.07
3,C1-S2-C5-C6 40°; C9-C11-C12-C13 -156°; C14-C15-N16-H27 -26°,4.09
4,C1-S2-C5-C6 -177°; C9-C11-C12-C13 72°; C14-C15-N16-H27 158°,4.80
5,C1-S2-C5-C6 -177°; C9-C11-C12-C13 72°; C14-C15-N16-H27 158°,4.82

**CSc1cncc(O)c1N**

conformer,shape,relative energy (kcal/mol)
1,C1-S2-C3-C4 -106°; C6-C7-O8-H16 -2°; C7-C9-N10-H17 -20°,0.00
2,C1-S2-C3-C4 104°; C6-C7-O8-H16 -141°; C7-C9-N10-H17 39°,2.06
3,C1-S2-C3-C4 83°; C6-C7-O8-H16 147°; C7-C9-N10-H17 -46°,2.69

**CN(C)[C@@H]1CCC[C@@H](NCc2nsnc2Br)C1**

conformer,shape,relative energy (kcal/mol)
1,C1-N2-C4-C5 -61°; C7-C8-N9-C10 -62°; C8-N9-C10-C11 -164°; N9-C10-C11-N12 -103°; N2 on C4 axial; N9 on C8 equatorial,0.00
2,C1-N2-C4-C5 179°; C7-C8-N9-C10 52°; C8-N9-C10-C11 58°; N9-C10-C11-N12 -112°; N2 on C4 axial; N9 on C8 equatorial,0.96
3,C1-N2-C4-C5 -160°; C7-C8-N9-C10 -67°; C8-N9-C10-C11 -52°; N9-C10-C11-N12 110°,3.96
4,C1-N2-C4-C5 -56°; C7-C8-N9-C10 -155°; C8-N9-C10-C11 -175°; N9-C10-C11-N12 -97°,4.37
5,C1-N2-C4-C5 -160°; C7-C8-N9-C10 -70°; C8-N9-C10-C11 -59°; N9-C10-C11-N12 -51°,4.66